# Reaction enthalpies from bond strengths (computed, gas phase, 298.15 K, bond dissociation enthalpies in kcal/mol, from a machine-learned potential, ±0.5 kcal/mol)

CSCNC(=O)CC(N)=O + OO (hydrogen peroxide) -> CSCNC(=O)O + NC(=O)CO
Broken: C-C in CSCNC(=O)CC(N)=O 86.8, O-O in OO (hydrogen peroxide) 50.1
Formed: C-O in CSCNC(=O)O 109.2, C-O in NC(=O)CO 92.2
ΔH = 136.9 - 201.4 = -64.5 kcal/mol